Enthalpies of homolysis, calculated (gas phase, 298.15 K, from a machine-learned potential, ±0.02 eV)

C=CC=C(C=O)C(N)=O

bond,radicals formed,enthalpy of homolysis (eV)
C-H,C=CC=C([C]=O)C(N)=O + [H],3.930
C-H,C=[C]C=C(C=O)C(N)=O + [H],4.173
C-C,C=CC=[C]C(N)=O + [CH]=O,4.272
C-N,C=CC=C([C]=O)C=O + [NH2],4.408
C-C,C=CC=[C]C=O + N[C]=O,4.459
C-H,C=C[C]=C(C=O)C(N)=O + [H],4.495
C-H,[CH]=CC=C(C=O)C(N)=O + [H],4.836
N-H,C=CC=C(C=O)C([NH])=O + [H],5.020
C-C,[CH]=C + [CH]=C(C=O)C(N)=O,5.149

C=CC=C(C=O)C1CC1

bond,radicals formed,enthalpy of homolysis (eV)
C-H,C=CC=C([C]=O)C1CC1 + [H],3.892
C-H,C=CC=C(C=O)[C]1CC1 + [H],3.920
C-C,C=CC=[C]C1CC1 + [CH]=O,4.075
C-H,C=[C]C=C(C=O)C1CC1 + [H],4.156
C-H,C=C[C]=C(C=O)C1CC1 + [H],4.391
C-H,C=CC=C(C=O)C1[CH]C1 + [H],4.688
C-H,[CH]=CC=C(C=O)C1CC1 + [H],4.851
C-C,C=CC=[C]C=O + [CH]1CC1,4.865
C-C,[CH]=C + [CH]=C(C=O)C1CC1,5.074

C=CC=C(C=O)C=O

bond,radicals formed,enthalpy of homolysis (eV)
C-H,C=CC=C([C]=O)C=O + [H],3.887
C-H,C=[C]C=C(C=O)C=O + [H],4.136
C-C,C=CC=[C]C=O + [CH]=O,4.179
C-H,C=C[C]=C(C=O)C=O + [H],4.483
C-H,[CH]=CC=C(C=O)C=O + [H],4.846
C-C,[CH]=C + [CH]=C(C=O)C=O,5.149

C=CC=C(C=O)CC

bond,radicals formed,enthalpy of homolysis (eV)
C-C,[CH2]C(C=O)=CC=C + [CH3],3.189
C-H,C=CC=C([CH]C)C=O + [H],3.655
C-H,C=CC=C([C]=O)CC + [H],3.945
C-H,C=[C]C=C(C=O)CC + [H],4.187
C-C,C=CC=[C]CC + [CH]=O,4.201
C-H,[CH2]CC(C=O)=CC=C + [H],4.431
C-H,C=C[C]=C(C=O)CC + [H],4.452
C-C,C=CC=[C]C=O + [CH2]C,4.507
C-H,[CH]=CC=C(C=O)CC + [H],4.855
C-C,[CH]=C + [CH]=C(C=O)CC,5.100